Calculated bonds broken and formed (isolated molecules, 298.15 K, bond dissociation enthalpies in kJ/mol, ±2 kJ/mol)

C=CC=CC + BrBr -> C=CC=CBr + CBr; broken C-C in C=CC=CC 429, Br-Br in BrBr 192; formed C-Br in C=CC=CBr 340, C-Br in CBr 294; ΔH 621 - 634 = -13 kJ/mol

C=CNC(NO)Sc1cc(NC(=O)C(N)C#N)c(C)nn1 + [H][H] -> N#CC(N)C=O + C=CNC(NO)Sc1cc(N)c(C)nn1; broken C-N in C=CNC(NO)Sc1cc(NC(=O)C(N)C#N)c(C)nn1 372, H-H in [H][H] 435; formed C-H in N#CC(N)C=O 380, N-H in C=CNC(NO)Sc1cc(N)c(C)nn1 405; ΔH 807 - 785 = 22 kJ/mol

COc1cccc(NCSC)c1 + C -> COC + CSCNc1ccccc1; broken O-C in COc1cccc(NCSC)c1 425, C-H in C 438; formed O-C in COC 349, C-H in CSCNc1ccccc1 470; ΔH 863 - 819 = 44 kJ/mol

CC(=O)Oc1ccc(C=O)cc1 + C -> CC(C)=O + O=Cc1ccc(O)cc1; broken C-O in CC(=O)Oc1ccc(C=O)cc1 321, C-H in C 438; formed C-C in CC(C)=O 352, O-H in O=Cc1ccc(O)cc1 373; ΔH 759 - 725 = 34 kJ/mol